Enthalpies of homolysis of COC(=O)COC(=O)C(N)OC(C)=O (computed, isolated molecules, 298.15 K, from a machine-learned potential, ±0.6 kcal/mol)

| bond | radicals formed | enthalpy of homolysis (kcal/mol) |
| --- | --- | --- |
| C-O | [CH3] + CC(=O)OC(N)C(=O)OCC([O])=O | 90.1 |
| C-O | C[O] + CC(=O)OC(N)C(=O)OC[C]=O | 100.4 |
| C-C | CO[C]=O + [CH2]OC(=O)C(N)OC(C)=O | 91.6 |
| C-O | [CH2]C(=O)OC + CC(=O)OC(N)C([O])=O | 84.2 |
| C-O | COC(=O)C[O] + CC(=O)OC(N)[C]=O | 102.7 |
| C-C | COC(=O)CO[C]=O + CC(=O)O[CH]N | 89.3 |
| C-N | COC(=O)COC(=O)[CH]OC(C)=O + [NH2] | 84.0 |
| C-O | COC(=O)COC(=O)[CH]N + CC([O])=O | 71.8 |
| C-O | COC(=O)COC(=O)C(N)[O] + C[C]=O | 101.1 |
| C-C | COC(=O)COC(=O)C(N)O[C]=O + [CH3] | 93.6 |
| C-H | [CH2]OC(=O)COC(=O)C(N)OC(C)=O + [H] | 100.1 |
| C-H | COC(=O)[CH]OC(=O)C(N)OC(C)=O + [H] | 94.3 |
| C-H | COC(=O)COC(=O)[C](N)OC(C)=O + [H] | 86.4 |
| N-H | COC(=O)COC(=O)C([NH])OC(C)=O + [H] | 103.7 |
| C-H | [CH2]C(=O)OC(N)C(=O)OCC(=O)OC + [H] | 98.6 |